Conformers, calculated (gas phase, atoms numbered as in the SMILES, hydrogens last, machine-learned potential, ±0.4 kJ/mol)

C[S@](=O)/C=C\C=N\C(C)(C)C:

conformer: shape | relative energy (kJ/mol)
1: C1-S2-C4-C5 -95°; C4-C5-C6-N7 22°; C6-N7-C8-C9 -123° | 0.00
2: C1-S2-C4-C5 121°; C4-C5-C6-N7 -178°; C6-N7-C8-C9 180° | 1.41
3: C1-S2-C4-C5 -94°; C4-C5-C6-N7 21°; C6-N7-C8-C9 -67° | 4.44
4: C1-S2-C4-C5 -116°; C4-C5-C6-N7 176°; C6-N7-C8-C9 -65° | 4.94

C[C@H](Cl)c1nc(F)c(CP(C)C)c(OCCNc2nnns2)n1:

1: C1-C2-C4-N5 -124°; C6-C8-C9-P10 100°; C8-C9-P10-C11 -172°; C8-C13-O14-C15 161°; C13-O14-C15-C16 -109° | 0.00
2: C1-C2-C4-N5 -120°; C6-C8-C9-P10 -89°; C8-C9-P10-C11 52°; C8-C13-O14-C15 178°; C13-O14-C15-C16 76° | 5.41
3: C1-C2-C4-N5 40°; C6-C8-C9-P10 -88°; C8-C9-P10-C11 57°; C8-C13-O14-C15 179°; C13-O14-C15-C16 101° | 10.28
4: C1-C2-C4-N5 -129°; C6-C8-C9-P10 -88°; C8-C9-P10-C11 50°; C8-C13-O14-C15 177°; C13-O14-C15-C16 79° | 11.56
5: C1-C2-C4-N5 25°; C6-C8-C9-P10 -90°; C8-C9-P10-C11 54°; C8-C13-O14-C15 -180°; C13-O14-C15-C16 -77° | 17.72

O=C(O[C@]12CCC[C@@H]1NCC2)n1cnc(C#Cn2ccnn2)c1:

1: O1-C2-O3-C4 0°; C2-O3-C4-C5 -72°; O1-C2-N12-C13 -1° | 0.00
2: O1-C2-O3-C4 -1°; C2-O3-C4-C5 -72°; O1-C2-N12-C13 -1° | 0.08
3: O1-C2-O3-C4 0°; C2-O3-C4-C5 -72°; O1-C2-N12-C13 -1° | 0.43
4: O1-C2-O3-C4 0°; C2-O3-C4-C5 -72°; O1-C2-N12-C13 179° | 0.51
5: O1-C2-O3-C4 -1°; C2-O3-C4-C5 -72°; O1-C2-N12-C13 180° | 3.96